Conformers, computed (gas phase, atoms numbered as in the SMILES, hydrogens last, ±0.004 eV)

CC(C)(O)CN:

{"conformer": "1", "shape": "C1-C2-O4-H13 159°; C1-C2-C5-N6 -170°; C2-C5-N6-H16 157°; hydrogen bond O4-H···N6 2.17 Å", "relative_energy_ev": 0.000}
{"conformer": "2", "shape": "C1-C2-O4-H13 59°; C1-C2-C5-N6 61°; C2-C5-N6-H16 51°", "relative_energy_ev": 0.099}
{"conformer": "3", "shape": "C1-C2-O4-H13 -168°; C1-C2-C5-N6 -57°; C2-C5-N6-H16 -174°", "relative_energy_ev": 0.110}
{"conformer": "4", "shape": "C1-C2-O4-H13 -179°; C1-C2-C5-N6 63°; C2-C5-N6-H16 -61°", "relative_energy_ev": 0.145}

17
CC(C)(O)CN conformer 1, 0.000 eV
C -1.5586 -0.9382 0.1916
C -0.4225 0.0640 0.1864
C -0.5593 1.0297 -0.9856
O -0.4975 0.7832 1.4099
C 0.9225 -0.6614 0.1403
N 2.0070 0.2946 0.3725
H -2.5111 -0.4167 0.2696
H -1.5596 -1.5268 -0.7259
H -1.4636 -1.6093 1.0437
H -0.5195 0.5012 -1.9393
H -1.5107 1.5538 -0.9158
H 0.2340 1.7771 -0.9644
H 0.3868 1.1514 1.5366
H 0.9383 -1.3874 0.9530
H 1.0140 -1.2075 -0.8043
H 2.8332 -0.1738 0.7138
H 2.2669 0.7663 -0.4822

17
CC(C)(O)CN conformer 2, 0.099 eV
C 0.6937 0.0623 1.2824
C -0.1394 -0.2946 0.0615
C -1.5846 -0.5589 0.4534
O 0.4108 -1.4497 -0.5807
C -0.0909 0.8010 -1.0055
N 1.2149 1.1041 -1.5645
H 0.3095 0.9612 1.7653
H 0.6625 -0.7489 2.0118
H 1.7333 0.2259 1.0049
H -1.6413 -1.3607 1.1914
H -2.0385 0.3309 0.8901
H -2.1621 -0.8544 -0.4211
H 0.4180 -2.1705 0.0529
H -0.5160 1.7146 -0.5867
H -0.7422 0.4861 -1.8225
H 1.6517 0.2435 -1.8687
H 1.8208 1.5084 -0.8640

17
CC(C)(O)CN conformer 3, 0.110 eV
C -0.0646 1.5106 -0.4966
C 0.0526 0.2269 0.3007
C 1.3703 0.1719 1.0555
O -1.0397 0.2502 1.2311
C -0.0863 -1.0077 -0.5877
N -1.3496 -0.9853 -1.3111
H 0.0225 2.3651 0.1724
H -1.0219 1.5506 -1.0081
H 0.7277 1.5627 -1.2425
H 1.4487 1.0245 1.7279
H 2.2134 0.1933 0.3653
H 1.4411 -0.7446 1.6453
H -0.8956 -0.4502 1.8722
H 0.0352 -1.8913 0.0560
H 0.7333 -1.0178 -1.3086
H -1.4790 -1.8440 -1.8271
H -2.1080 -0.9150 -0.6448

17
CC(C)(O)CN conformer 4, 0.145 eV
C -0.3388 1.5299 0.2387
C -0.4278 0.0182 0.2940
C 0.5565 -0.5519 1.3034
O -1.7659 -0.2608 0.7156
C -0.2380 -0.6079 -1.0946
N 1.0432 -0.4210 -1.7562
H -0.5456 1.9483 1.2221
H 0.6563 1.8502 -0.0673
H -1.0717 1.9235 -0.4645
H 1.5852 -0.3048 1.0422
H 0.3477 -0.1462 2.2918
H 0.4688 -1.6394 1.3513
H -1.8653 -1.2136 0.7830
H -0.4146 -1.6838 -1.0046
H -1.0223 -0.2131 -1.7413
H 1.2305 0.5589 -1.9153
H 1.8019 -0.7868 -1.1982

CC(C)(O)Cc1ccccc1:

{"conformer": "1", "shape": "C1-C2-O4-H18 61°; C1-C2-C5-C6 -62°; C2-C5-C6-C7 94°", "relative_energy_ev": 0.000}
{"conformer": "2", "shape": "C1-C2-O4-H18 -61°; C1-C2-C5-C6 62°; C2-C5-C6-C7 90°", "relative_energy_ev": 0.057}
{"conformer": "3", "shape": "C1-C2-O4-H18 -176°; C1-C2-C5-C6 63°; C2-C5-C6-C7 -90°", "relative_energy_ev": 0.058}
{"conformer": "4", "shape": "C1-C2-O4-H18 -68°; C1-C2-C5-C6 173°; C2-C5-C6-C7 74°", "relative_energy_ev": 0.063}
{"conformer": "5", "shape": "C1-C2-O4-H18 -170°; C1-C2-C5-C6 -50°; C2-C5-C6-C7 102°", "relative_energy_ev": 0.085}

CC(C)(S)CCN:

{"conformer": "1", "shape": "C1-C2-S4-H14 -65°; C1-C2-C5-C6 44°; C2-C5-C6-N7 63°; C5-C6-N7-H19 60°", "relative_energy_ev": 0.000}
{"conformer": "2", "shape": "C1-C2-S4-H14 -52°; C1-C2-C5-C6 59°; C2-C5-C6-N7 -179°; C5-C6-N7-H19 179°", "relative_energy_ev": 0.007}
{"conformer": "3", "shape": "C1-C2-S4-H14 67°; C1-C2-C5-C6 58°; C2-C5-C6-N7 180°; C5-C6-N7-H19 176°", "relative_energy_ev": 0.008}
{"conformer": "4", "shape": "C1-C2-S4-H14 -173°; C1-C2-C5-C6 -54°; C2-C5-C6-N7 -176°; C5-C6-N7-H19 60°", "relative_energy_ev": 0.012}
{"conformer": "5", "shape": "C1-C2-S4-H14 62°; C1-C2-C5-C6 56°; C2-C5-C6-N7 179°; C5-C6-N7-H19 -60°", "relative_energy_ev": 0.020}